Electron affinities of radicals, computed (gas phase, 298.15 K, ±2 kJ/mol)

radical: anion, electron affinity (kJ/mol)
C=CC(Br)C[CH]S(C)(=O)=O: C=CC(Br)C[CH-]S(C)(=O)=O, 229
[CH2]S(=O)(=O)CCC(Br)C=C: C=CC(Br)CCS([CH2-])(=O)=O, 235